# Computed enthalpies of isomers (isolated molecules, 298.15 K, ±1.2 kJ/mol)

## C13H17BN4O6

{"isomer": "C[C@H]1CC[C@](B(O)O)([N+](=O)[O-])[C@@](C)(C(=O)Nc2nc(C#N)co2)C1", "enthalpy_above_the_lowest_of_these_kj_per_mol": 0.0}
{"isomer": "C[C@H]1CC[C@@](B(O)O)([N+](=O)[O-])[C@@](C)(C(=O)Nc2nc(C#N)co2)C1", "enthalpy_above_the_lowest_of_these_kj_per_mol": 12.3}
{"isomer": "C[C@H]1CC[C@@](B(O)O)([N+](=O)[O-])[C@](C)(C(=O)Nc2nc(C#N)co2)C1", "enthalpy_above_the_lowest_of_these_kj_per_mol": 16.8}
{"isomer": "C[C@H]1CC[C@](B(O)O)([N+](=O)[O-])[C@](C)(C(=O)Nc2nc(C#N)co2)C1", "enthalpy_above_the_lowest_of_these_kj_per_mol": 20.2}

## C7H16N2O3S

{"isomer": "CC[C@H]1OCN[C@@H](N)[C@H]1S(C)(=O)=O", "enthalpy_above_the_lowest_of_these_kj_per_mol": 0.0}
{"isomer": "CC[C@H]1OCN[C@@H](N)[C@@H]1S(C)(=O)=O", "enthalpy_above_the_lowest_of_these_kj_per_mol": 1.2}
{"isomer": "CC[C@H]1OCN[C@H](N)[C@@H]1S(C)(=O)=O", "enthalpy_above_the_lowest_of_these_kj_per_mol": 3.5}
{"isomer": "CC[C@H]1OCN[C@H](N)[C@H]1S(C)(=O)=O", "enthalpy_above_the_lowest_of_these_kj_per_mol": 4.6}